A relaxed molecule, calculated positions (Å). Atoms in the order of the SMILES, hydrogens last

**CS(=O)(=O)COC(=O)/C=C/OC(F)(F)F**

atom x y z
C1 2.76 -1.41 0.21
S2 1.83 -2.80 -0.35
O3 2.33 -3.97 0.31
O4 1.73 -2.74 -1.77
C5 0.18 -2.59 0.34
O6 -0.56 -1.58 -0.30
C7 -0.53 -0.35 0.27
O8 0.12 -0.09 1.25
C9 -1.38 0.58 -0.48
C10 -1.45 1.84 -0.07
O11 -2.23 2.74 -0.74
C12 -2.20 4.01 -0.27
F13 -2.59 4.08 1.00
F14 -3.01 4.73 -1.01
F15 -0.98 4.53 -0.34
H16 2.73 -1.37 1.30
H17 2.35 -0.50 -0.22
H18 3.77 -1.59 -0.14
H19 0.27 -2.41 1.41
H20 -0.31 -3.54 0.14
H21 -1.92 0.22 -1.34
H22 -0.90 2.20 0.79

C9=C10 E: C7 and O11 on opposite sides